**Reaction enthalpies from bond strengths (computed, gas phase, 298.15 K, bond dissociation enthalpies in kJ/mol, machine-learned potential, ±2 kJ/mol)**

CCc1ccc(C(C)=O)cc1 + bromine, BrBr → hydrogen bromide, Br + CC(=O)c1ccc(C(C)Br)cc1; broken H-C in CCc1ccc(C(C)=O)cc1 362, Br-Br in bromine, BrBr 192; formed H-Br in hydrogen bromide, Br 365, C-Br in CC(=O)c1ccc(C(C)Br)cc1 239; ΔH 554 - 604 = -50 kJ/mol

C#Cc1ccc2ccc(C#C)nc2c1 + chloromethane, CCl → C#Cc1ccc2ccc(C)nc2c1 + chloroacetylene, C#CCl; broken C-C in C#Cc1ccc2ccc(C#C)nc2c1 553, C-Cl in chloromethane, CCl 350; formed C-C in C#Cc1ccc2ccc(C)nc2c1 416, C-Cl in chloroacetylene, C#CCl 459; ΔH 903 - 875 = 28 kJ/mol